# Calculated electron affinities of radicals (gas phase, 298.15 K, ±0.6 kcal/mol)

radical: anion, electron affinity (kcal/mol)
- C=Cc1cccc(S(=O)(=O)N[CH]C=O)c1: C=Cc1cccc(S(=O)(=O)N[CH-]C=O)c1, 57.5
- C=Cc1cccc(S(=O)(=O)[N]CCC)c1: C=Cc1cccc(S(=O)(=O)[N-]CCC)c1, 74.2
- C=Cc1cccc(S(=O)(=O)[N]CC=O)c1: C=Cc1cccc(S(=O)(=O)[N-]CC=O)c1, 83.4